**Computed bond dissociation enthalpies (isolated molecules, 298.15 K, some bonds left out, from a machine-learned potential, ±0.5 kcal/mol)**

**COC(=O)C1CCCC(c2ccccc2)N1**

{"bond": "C-O", "radicals_formed": "methoxy radical, C[O] + O=[C]C1CCCC(c2ccccc2)N1", "bond_dissociation_enthalpy_kcal_per_mol": 98.9}
{"bond": "C-C", "radicals_formed": "CO[C]=O + [CH]1CCCC(c2ccccc2)N1", "bond_dissociation_enthalpy_kcal_per_mol": 85.9}
{"bond": "C-C", "radicals_formed": "COC(=O)C1CCC[CH]N1 + phenyl radical, [c]1ccccc1", "bond_dissociation_enthalpy_kcal_per_mol": 96.5}
{"bond": "C-H", "radicals_formed": "[CH2]OC(=O)C1CCCC(c2ccccc2)N1 + hydrogen atom, [H]", "bond_dissociation_enthalpy_kcal_per_mol": 99.6}
{"bond": "C-H", "radicals_formed": "COC(=O)C1[CH]CCC(c2ccccc2)N1 + hydrogen atom, [H]", "bond_dissociation_enthalpy_kcal_per_mol": 100.6}
{"bond": "C-H", "radicals_formed": "COC(=O)C1C[CH]CC(c2ccccc2)N1 + hydrogen atom, [H]", "bond_dissociation_enthalpy_kcal_per_mol": 99.0}
{"bond": "C-H", "radicals_formed": "COC(=O)C1CC[CH]C(c2ccccc2)N1 + hydrogen atom, [H]", "bond_dissociation_enthalpy_kcal_per_mol": 101.1}
{"bond": "C-H", "radicals_formed": "COC(=O)C1CCC[C](c2ccccc2)N1 + hydrogen atom, [H]", "bond_dissociation_enthalpy_kcal_per_mol": 82.4}
{"bond": "C-H", "radicals_formed": "COC(=O)C1CCCC(c2[c]cccc2)N1 + hydrogen atom, [H]", "bond_dissociation_enthalpy_kcal_per_mol": 112.5}
{"bond": "C-H", "radicals_formed": "COC(=O)C1CCCC(c2c[c]ccc2)N1 + hydrogen atom, [H]", "bond_dissociation_enthalpy_kcal_per_mol": 112.4}
{"bond": "C-H", "radicals_formed": "COC(=O)C1CCCC(c2cc[c]cc2)N1 + hydrogen atom, [H]", "bond_dissociation_enthalpy_kcal_per_mol": 112.8}
{"bond": "N-H", "radicals_formed": "COC(=O)C1CCCC(c2ccccc2)[N]1 + hydrogen atom, [H]", "bond_dissociation_enthalpy_kcal_per_mol": 97.3}

**COC(=O)C1CCCCN1**

{"bond": "C-O", "radicals_formed": "methoxy radical, C[O] + O=[C]C1CCCCN1", "bond_dissociation_enthalpy_kcal_per_mol": 98.9}
{"bond": "C-C", "radicals_formed": "CO[C]=O + [CH]1CCCCN1", "bond_dissociation_enthalpy_kcal_per_mol": 85.9}
{"bond": "C-H", "radicals_formed": "[CH2]OC(=O)C1CCCCN1 + hydrogen atom, [H]", "bond_dissociation_enthalpy_kcal_per_mol": 99.5}
{"bond": "C-H", "radicals_formed": "COC(=O)C1[CH]CCCN1 + hydrogen atom, [H]", "bond_dissociation_enthalpy_kcal_per_mol": 100.8}
{"bond": "C-H", "radicals_formed": "COC(=O)C1C[CH]CCN1 + hydrogen atom, [H]", "bond_dissociation_enthalpy_kcal_per_mol": 99.0}
{"bond": "C-H", "radicals_formed": "COC(=O)C1CC[CH]CN1 + hydrogen atom, [H]", "bond_dissociation_enthalpy_kcal_per_mol": 100.3}
{"bond": "C-H", "radicals_formed": "COC(=O)C1CCC[CH]N1 + hydrogen atom, [H]", "bond_dissociation_enthalpy_kcal_per_mol": 92.0}
{"bond": "N-H", "radicals_formed": "COC(=O)C1CCCC[N]1 + hydrogen atom, [H]", "bond_dissociation_enthalpy_kcal_per_mol": 96.9}

**COC1CCCC(C(C)(C)C)N1**

{"bond": "C-O", "radicals_formed": "methyl radical, [CH3] + CC(C)(C)C1CCCC([O])N1", "bond_dissociation_enthalpy_kcal_per_mol": 83.0}
{"bond": "C-O", "radicals_formed": "methoxy radical, C[O] + CC(C)(C)C1CCC[CH]N1", "bond_dissociation_enthalpy_kcal_per_mol": 83.6}
{"bond": "C-C", "radicals_formed": "COC1CCC[CH]N1 + tert-butyl radical, C[C](C)C", "bond_dissociation_enthalpy_kcal_per_mol": 80.0}
{"bond": "C-C", "radicals_formed": "COC1CCCC([C](C)C)N1 + methyl radical, [CH3]", "bond_dissociation_enthalpy_kcal_per_mol": 87.0}
{"bond": "C-H", "radicals_formed": "[CH2]OC1CCCC(C(C)(C)C)N1 + hydrogen atom, [H]", "bond_dissociation_enthalpy_kcal_per_mol": 96.9}
{"bond": "C-H", "radicals_formed": "CO[C]1CCCC(C(C)(C)C)N1 + hydrogen atom, [H]", "bond_dissociation_enthalpy_kcal_per_mol": 94.0}
{"bond": "C-H", "radicals_formed": "COC1[CH]CCC(C(C)(C)C)N1 + hydrogen atom, [H]", "bond_dissociation_enthalpy_kcal_per_mol": 100.7}
{"bond": "C-H", "radicals_formed": "COC1C[CH]CC(C(C)(C)C)N1 + hydrogen atom, [H]", "bond_dissociation_enthalpy_kcal_per_mol": 98.4}
{"bond": "C-H", "radicals_formed": "COC1CC[CH]C(C(C)(C)C)N1 + hydrogen atom, [H]", "bond_dissociation_enthalpy_kcal_per_mol": 99.4}
{"bond": "C-H", "radicals_formed": "COC1CCC[C](C(C)(C)C)N1 + hydrogen atom, [H]", "bond_dissociation_enthalpy_kcal_per_mol": 92.7}
{"bond": "C-H", "radicals_formed": "[CH2]C(C)(C)C1CCCC(OC)N1 + hydrogen atom, [H]", "bond_dissociation_enthalpy_kcal_per_mol": 100.8}
{"bond": "N-H", "radicals_formed": "COC1CCCC(C(C)(C)C)[N]1 + hydrogen atom, [H]", "bond_dissociation_enthalpy_kcal_per_mol": 93.4}

**COC1CCCC(C(C)=O)N1**

{"bond": "C-O", "radicals_formed": "methyl radical, [CH3] + CC(=O)C1CCCC([O])N1", "bond_dissociation_enthalpy_kcal_per_mol": 82.2}
{"bond": "C-O", "radicals_formed": "methoxy radical, C[O] + CC(=O)C1CCC[CH]N1", "bond_dissociation_enthalpy_kcal_per_mol": 82.6}
{"bond": "C-C", "radicals_formed": "COC1CCC[CH]N1 + acetyl radical, C[C]=O", "bond_dissociation_enthalpy_kcal_per_mol": 76.8}
{"bond": "C-C", "radicals_formed": "COC1CCCC([C]=O)N1 + methyl radical, [CH3]", "bond_dissociation_enthalpy_kcal_per_mol": 82.2}
{"bond": "C-H", "radicals_formed": "[CH2]OC1CCCC(C(C)=O)N1 + hydrogen atom, [H]", "bond_dissociation_enthalpy_kcal_per_mol": 96.9}
{"bond": "C-H", "radicals_formed": "CO[C]1CCCC(C(C)=O)N1 + hydrogen atom, [H]", "bond_dissociation_enthalpy_kcal_per_mol": 93.6}
{"bond": "C-H", "radicals_formed": "COC1[CH]CCC(C(C)=O)N1 + hydrogen atom, [H]", "bond_dissociation_enthalpy_kcal_per_mol": 99.4}
{"bond": "C-H", "radicals_formed": "COC1C[CH]CC(C(C)=O)N1 + hydrogen atom, [H]", "bond_dissociation_enthalpy_kcal_per_mol": 98.8}
{"bond": "C-H", "radicals_formed": "COC1CC[CH]C(C(C)=O)N1 + hydrogen atom, [H]", "bond_dissociation_enthalpy_kcal_per_mol": 100.4}
{"bond": "C-H", "radicals_formed": "[CH2]C(=O)C1CCCC(OC)N1 + hydrogen atom, [H]", "bond_dissociation_enthalpy_kcal_per_mol": 95.8}
{"bond": "N-H", "radicals_formed": "COC1CCCC(C(C)=O)[N]1 + hydrogen atom, [H]", "bond_dissociation_enthalpy_kcal_per_mol": 94.4}